## Computed deprotonation enthalpies (gas phase, 298.15 K, from a machine-learned potential, ±0.5 kcal/mol)

### CN(C)N1CC(C(C)(C)C)CC1=O

ion formed: atom | deprotonation enthalpy (kcal/mol)
CN(C)N1CC(C(C)(C)C)[CH-]C1=O: C | 368.9

### NCc1cnnc(S)c1

NCc1cnnc([S-])c1: S | 333.8
[NH-]Cc1cnnc(S)c1: N | 376.6

### CS(=O)(=O)C1CCN(C(F)(F)F)CC1

[CH2-]S(=O)(=O)C1CCN(C(F)(F)F)CC1: C | 359.6
CS(=O)(=O)[C-]1CCN(C(F)(F)F)CC1: C | 360.4

### CC(=O)c1cccc(C(=O)CS(C)(=O)=O)c1

CC(=O)c1cccc(C(=O)[CH-]S(C)(=O)=O)c1: C | 331.6
[CH2-]C(=O)c1cccc(C(=O)CS(C)(=O)=O)c1: C | 353.2
[CH2-]S(=O)(=O)CC(=O)c1cccc(C(C)=O)c1: C | 355.8

### O=CC1CCCC([N+](=O)[O-])N1

O=CC1CCC[C-]([N+](=O)[O-])N1: C | 350.3
O=C[C-]1CCCC([N+](=O)[O-])N1: C | 353.9

### C=CCNC(=O)NCSC

C=CCNC(=O)[N-]CSC: N | 351.7
C=CC[N-]C(=O)NCSC: N | 351.7

### CC(=O)Oc1cc(C(C)=O)n[nH]1

CC(=O)Oc1cc(C(C)=O)n[n-]1: N | 332.3
[CH2-]C(=O)Oc1cc(C(C)=O)n[nH]1: C | 346.7
[CH2-]C(=O)c1cc(OC(C)=O)[nH]n1: C | 366.8